Isomers (calculated, isolated molecules, 298.15 K, ±0.2 kcal/mol)

C15H19NO

| isomer | enthalpy above the lowest of these (kcal/mol) |
| --- | --- |
| C=C[C@H](OC/C=C\c1ccc(N)cc1)C1CC1 | 2.1 |
| C=C[C@H](OC/C=C/c1ccc(N)cc1)C1CC1 | 0.0 |

C9H12O

| isomer | enthalpy above the lowest of these (kcal/mol) |
| --- | --- |
| C#C[C@H]1CCCO[C@H]1C=C | 1.4 |
| C#C[C@H]1CCCO[C@@H]1C=C | 0.0 |

C9H13OP

| isomer | enthalpy above the lowest of these (kcal/mol) |
| --- | --- |
| C=C/C=C(/C=C)C(=O)P(C)C | 0.3 |
| C=C/C=C(\C=C)C(=O)P(C)C | 0.0 |